Bond dissociation enthalpy by substituent (computed, gas phase, 298.15 K, ±2 kJ/mol)

substituent: molecule | product | bond dissociation enthalpy (kJ/mol)
tert-butyl: CC(C)(C)c1ccc2cccc(C(=O)O)c2c1 | CC(C)(C)c1c[c]c2cccc(C(=O)O)c2c1 + [H] | 472
dimethylamino: CN(C)c1ccc2cccc(C(=O)O)c2c1 | CN(C)c1c[c]c2cccc(C(=O)O)c2c1 + [H] | 472
aminomethyl: NCc1ccc2cccc(C(=O)O)c2c1 | NCc1c[c]c2cccc(C(=O)O)c2c1 + [H] | 472
ethyl: CCc1ccc2cccc(C(=O)O)c2c1 | CCc1c[c]c2cccc(C(=O)O)c2c1 + [H] | 473
hydroxymethyl: O=C(O)c1cccc2ccc(CO)cc12 | O=C(O)c1cccc2[c]cc(CO)cc12 + [H] | 473
H: 1-carboxynaphthalene (O=C(O)c1cccc2ccccc12) | O=C(O)c1cccc2[c]cccc12 + [H] | 473
acetamido: CC(=O)Nc1ccc2cccc(C(=O)O)c2c1 | CC(=O)Nc1c[c]c2cccc(C(=O)O)c2c1 + [H] | 473
carbamoyl: NC(=O)c1ccc2cccc(C(=O)O)c2c1 | NC(=O)c1c[c]c2cccc(C(=O)O)c2c1 + [H] | 474
methoxy: COc1ccc2cccc(C(=O)O)c2c1 | COc1c[c]c2cccc(C(=O)O)c2c1 + [H] | 474
bromo: O=C(O)c1cccc2ccc(Br)cc12 | O=C(O)c1cccc2[c]cc(Br)cc12 + [H] | 474
methoxycarbonyl: COC(=O)c1ccc2cccc(C(=O)O)c2c1 | COC(=O)c1c[c]c2cccc(C(=O)O)c2c1 + [H] | 474
methylsulfonyl: CS(=O)(=O)c1ccc2cccc(C(=O)O)c2c1 | CS(=O)(=O)c1c[c]c2cccc(C(=O)O)c2c1 + [H] | 475

H: N#Cc1ccc(CCCBr)cc1 | N#Cc1ccc(C[CH]CBr)cc1 + [H] | 404
dimethylphosphino: CP(C)C(Br)CCc1ccc(C#N)cc1 | CP(C)C(Br)[CH]Cc1ccc(C#N)cc1 + [H] | 405
cyclobutyl: N#Cc1ccc(CCC(Br)C2CCC2)cc1 | N#Cc1ccc(C[CH]C(Br)C2CCC2)cc1 + [H] | 405
formyl: N#Cc1ccc(CCC(Br)C=O)cc1 | N#Cc1ccc(C[CH]C(Br)C=O)cc1 + [H] | 405
carbamoyl: N#Cc1ccc(CCC(Br)C(N)=O)cc1 | N#Cc1ccc(C[CH]C(Br)C(N)=O)cc1 + [H] | 408
trifluoromethyl: N#Cc1ccc(CCC(Br)C(F)(F)F)cc1 | N#Cc1ccc(C[CH]C(Br)C(F)(F)F)cc1 + [H] | 409

acetamido: CC(=O)NCNC(=O)C(C)N | C[C](N)C(=O)NCNC(C)=O + [H] | 340
methylsulfonyl: CC(N)C(=O)NCS(C)(=O)=O | C[C](N)C(=O)NCS(C)(=O)=O + [H] | 342
nitro: CC(N)C(=O)NC[N+](=O)[O-] | C[C](N)C(=O)NC[N+](=O)[O-] + [H] | 342
acetyl: CC(=O)CNC(=O)C(C)N | C[C](N)C(=O)NCC(C)=O + [H] | 343
methoxycarbonyl: COC(=O)CNC(=O)C(C)N | COC(=O)CNC(=O)[C](C)N + [H] | 344
methoxy: COCNC(=O)C(C)N | COCNC(=O)[C](C)N + [H] | 345
allyl: C=CCCNC(=O)C(C)N | C=CCCNC(=O)[C](C)N + [H] | 346
phenyl: CC(N)C(=O)NCc1ccccc1 | C[C](N)C(=O)NCc1ccccc1 + [H] | 347
cyano: CC(N)C(=O)NCC#N | C[C](N)C(=O)NCC#N + [H] | 354
hydroxymethyl: CC(N)C(=O)NCCO | C[C](N)C(=O)NCCO + [H] | 355
amino: CC(N)C(=O)NCN | C[C](N)C(=O)NCN + [H] | 356
H: CNC(=O)C(C)N | CNC(=O)[C](C)N + [H] | 357